**Computed conformers (isolated molecules, atoms numbered as in the SMILES, hydrogens last, ±0.004 eV)**

CSCC(=O)NCN(C)C:

conformer	shape	energy above the lowest (eV)
1	C1-S2-C3-C4 -69°; S2-C3-C4-O5 157°; C3-C4-N6-C7 -178°; C4-N6-C7-N8 99°; N6-C7-N8-C9 -63°	0.000
2	C1-S2-C3-C4 70°; S2-C3-C4-O5 -158°; C3-C4-N6-C7 174°; C4-N6-C7-N8 -107°; N6-C7-N8-C9 70°	0.037
3	C1-S2-C3-C4 -65°; S2-C3-C4-O5 96°; C3-C4-N6-C7 168°; C4-N6-C7-N8 -106°; N6-C7-N8-C9 -169°	0.059
4	C1-S2-C3-C4 173°; S2-C3-C4-O5 137°; C3-C4-N6-C7 175°; C4-N6-C7-N8 -109°; N6-C7-N8-C9 -168°	0.131

CSCC(=O)NCO:

conformer	shape	energy above the lowest (eV)
1	C1-S2-C3-C4 -63°; S2-C3-C4-O5 143°; C3-C4-N6-C7 175°; C4-N6-C7-O8 -63°; N6-C7-O8-H17 69°	0.000
2	C1-S2-C3-C4 -70°; S2-C3-C4-O5 161°; C3-C4-N6-C7 -173°; C4-N6-C7-O8 63°; N6-C7-O8-H17 -67°; hydrogen bond O8-H···O5 2.29 Å	0.023
3	C1-S2-C3-C4 -60°; S2-C3-C4-O5 101°; C3-C4-N6-C7 17°; C4-N6-C7-O8 83°; N6-C7-O8-H17 -70°	0.115
4	C1-S2-C3-C4 -164°; S2-C3-C4-O5 -152°; C3-C4-N6-C7 174°; C4-N6-C7-O8 -63°; N6-C7-O8-H17 67°; hydrogen bond O8-H···O5 2.28 Å	0.117

17
CSCC(=O)NCO conformer 1, 0.000 eV
C 0.5580 -1.9563 1.2863
S 0.0453 -2.3053 -0.4058
C 0.8992 -0.9497 -1.2293
C 0.4439 0.4384 -0.8157
O 1.2396 1.3605 -0.7149
N -0.8807 0.5991 -0.5897
C -1.3395 1.8708 -0.0807
O -0.8193 2.1686 1.1888
H 0.1069 -2.7172 1.9179
H 1.6407 -2.0142 1.3734
H 0.2098 -0.9752 1.6052
H 0.7145 -1.0757 -2.2963
H 1.9714 -1.0068 -1.0570
H -1.4292 -0.2350 -0.4529
H -1.0617 2.6403 -0.7997
H -2.4197 1.8286 0.0150
H 0.1208 2.3292 1.0554

17
CSCC(=O)NCO conformer 2, 0.023 eV
C 2.1764 0.6309 -1.3978
S 1.6894 1.6200 0.0267
C 1.1817 0.2905 1.1267
C -0.0932 -0.4534 0.7680
O -0.3144 -1.5623 1.2346
N -0.9700 0.1726 -0.0441
C -2.2543 -0.4463 -0.2842
O -3.0250 -0.5677 0.8787
H 1.3314 0.0668 -1.7866
H 2.5289 1.3197 -2.1612
H 2.9840 -0.0457 -1.1280
H 1.9743 -0.4486 1.2276
H 1.0288 0.7427 2.1071
H -0.7897 1.1315 -0.2918
H -2.8078 0.1798 -0.9767
H -2.0772 -1.4242 -0.7317
H -2.5633 -1.2062 1.4325

17
CSCC(=O)NCO conformer 3, 0.115 eV
C 1.3523 -1.3569 -1.5410
S 1.2089 -1.2251 0.2508
C -0.5952 -1.1718 0.4027
C -1.1911 0.0083 -0.3360
O -1.6979 -0.1461 -1.4327
N -1.1409 1.2351 0.2627
C -0.2970 1.6140 1.3685
O 1.0011 1.9897 0.9922
H 0.9169 -0.4927 -2.0353
H 2.4154 -1.4101 -1.7609
H 0.8624 -2.2629 -1.8886
H -1.0202 -2.0722 -0.0328
H -0.8094 -1.1525 1.4692
H -1.4339 1.9773 -0.3541
H -0.7388 2.4846 1.8442
H -0.2807 0.7975 2.0898
H 1.4483 1.1839 0.7013

17
CSCC(=O)NCO conformer 4, 0.117 eV
C -1.6291 2.8892 0.0198
S -1.5982 1.1085 0.2818
C 0.1620 0.9260 0.6508
C 0.6560 -0.5032 0.5492
O 1.6111 -0.8837 1.2101
N 0.0238 -1.3137 -0.3285
C 0.5544 -2.6414 -0.5464
O 1.8400 -2.6287 -1.1027
H -0.9973 3.1664 -0.8211
H -2.6584 3.1601 -0.2006
H -1.3089 3.4142 0.9166
H 0.7332 1.5187 -0.0667
H 0.3950 1.2784 1.6526
H -0.6545 -0.9158 -0.9560
H -0.0968 -3.1557 -1.2457
H 0.5539 -3.1622 0.4108
H 2.4139 -2.2571 -0.4239

CSCC(=O)NCc1ccc(C(F)(F)F)cc1:

conformer	shape	energy above the lowest (eV)
1	C1-S2-C3-C4 -64°; S2-C3-C4-O5 145°; C3-C4-N6-C7 172°; C4-N6-C7-C8 -86°; N6-C7-C8-C9 -99°	0.000
2	C1-S2-C3-C4 -63°; S2-C3-C4-O5 146°; C3-C4-N6-C7 173°; C4-N6-C7-C8 -88°; N6-C7-C8-C9 -103°	0.000
3	C1-S2-C3-C4 64°; S2-C3-C4-O5 -147°; C3-C4-N6-C7 -173°; C4-N6-C7-C8 86°; N6-C7-C8-C9 -77°	0.001
4	C1-S2-C3-C4 62°; S2-C3-C4-O5 -143°; C3-C4-N6-C7 -170°; C4-N6-C7-C8 85°; N6-C7-C8-C9 -81°	0.002
5	C1-S2-C3-C4 70°; S2-C3-C4-O5 -158°; C3-C4-N6-C7 174°; C4-N6-C7-C8 -89°; N6-C7-C8-C9 75°	0.037